**Bonds broken and formed (computed, isolated molecules, 298.15 K, bond dissociation enthalpies in kJ/mol, machine-learned potential, ±2 kJ/mol)**

CCCNC(=O)NCBr + [H][H] (hydrogen) -> Br (hydrogen bromide) + CCCNC(=O)NC; broken Br-C in CCCNC(=O)NCBr 277, H-H in [H][H] (hydrogen) 435; formed Br-H in Br (hydrogen bromide) 365, C-H in CCCNC(=O)NC 392; ΔH 712 - 757 = -45 kJ/mol